# Conformers (calculated, isolated molecules, atoms numbered as in the SMILES, hydrogens last, machine-learned potential, ±0.4 kJ/mol)

## CCO[C@@H]1CCC[C@H](Nc2c[nH]nc2CCO)C[C@H]1C

| conformer | shape | ΔE (kJ/mol) |
| --- | --- | --- |
| 1 | C1-C2-O3-C4 178°; C2-O3-C4-C5 -84°; C7-C8-N9-C10 64°; C8-N9-C10-C11 23°; N13-C14-C15-C16 -12°; hydrogen bond O17-H···N13 2.09 Å | 0.00 |
| 2 | C1-C2-O3-C4 177°; C2-O3-C4-C5 -159°; C7-C8-N9-C10 166°; C8-N9-C10-C11 -18°; N13-C14-C15-C16 102°; hydrogen bond N9-H···O17 2.13 Å | 7.74 |
| 3 | C1-C2-O3-C4 -85°; C2-O3-C4-C5 -87°; C7-C8-N9-C10 171°; C8-N9-C10-C11 105°; N13-C14-C15-C16 119° | 12.44 |
| 4 | C1-C2-O3-C4 82°; C2-O3-C4-C5 -152°; C7-C8-N9-C10 67°; C8-N9-C10-C11 21°; N13-C14-C15-C16 15°; hydrogen bond O17-H···N13 2.08 Å | 12.64 |
| 5 | C1-C2-O3-C4 71°; C2-O3-C4-C5 -107°; C7-C8-N9-C10 172°; C8-N9-C10-C11 105°; N13-C14-C15-C16 119° | 16.20 |

## CCO[C@@H]1CCC[C@@](O)(Cl)[C@@](CO)(Nc2nn[nH]n2)[C@@H]1F

| conformer | shape | ΔE (kJ/mol) |
| --- | --- | --- |
| 1 | C1-C2-O3-C4 177°; C2-O3-C4-C5 -158°; C7-C8-O9-H34 -173°; C8-C11-C12-O13 -51°; C11-C12-O13-H37 -72°; hydrogen bond O9-H···O13 1.80 Å | 0.00 |
| 2 | C1-C2-O3-C4 80°; C2-O3-C4-C5 -153°; C7-C8-O9-H34 -149°; C8-C11-C12-O13 74°; C11-C12-O13-H37 85°; hydrogen bond O9-H···O13 1.87 Å; hydrogen bond O13-H···N16 2.05 Å | 2.08 |
| 3 | C1-C2-O3-C4 83°; C2-O3-C4-C5 -154°; C7-C8-O9-H34 -172°; C8-C11-C12-O13 -51°; C11-C12-O13-H37 -72°; hydrogen bond O9-H···O13 1.80 Å | 3.94 |
| 4 | C1-C2-O3-C4 179°; C2-O3-C4-C5 -154°; C7-C8-O9-H34 -180°; C8-C11-C12-O13 -42°; C11-C12-O13-H37 70°; hydrogen bond O9-H···N19 1.89 Å; hydrogen bond O13-H···O9 2.08 Å | 15.03 |
| 5 | C1-C2-O3-C4 177°; C2-O3-C4-C5 -86°; C7-C8-O9-H34 -59°; C8-C11-C12-O13 -44°; C11-C12-O13-H37 -72°; hydrogen bond O9-H···O13 1.95 Å | 25.18 |